Conformers (computed, isolated molecules, atoms numbered as in the SMILES, hydrogens last, ±0.4 kJ/mol):

COC(C[SiH3])(OC)[Si](C)(C)C:

conformer	shape	ΔE (kJ/mol)
1	C1-O2-C3-C4 55°; O2-C3-C4-Si5 -98°; O2-C3-O6-C7 -60°; O2-C3-Si8-C9 -74°	0.0
2	C1-O2-C3-C4 -55°; O2-C3-C4-Si5 179°; O2-C3-O6-C7 56°; O2-C3-Si8-C9 84°	1.9
3	C1-O2-C3-C4 64°; O2-C3-C4-Si5 50°; O2-C3-O6-C7 56°; O2-C3-Si8-C9 91°	14.0
4	C1-O2-C3-C4 -25°; O2-C3-C4-Si5 175°; O2-C3-O6-C7 -57°; O2-C3-Si8-C9 -37°	17.3

COC(C[SiH3])(OC)c1ccc(Cl)cc1:

conformer	shape	ΔE (kJ/mol)
1	C1-O2-C3-C4 -58°; O2-C3-C4-Si5 -54°; O2-C3-O6-C7 57°; O2-C3-C8-C9 13°	0.0
2	C1-O2-C3-C4 -57°; O2-C3-C4-Si5 -56°; O2-C3-O6-C7 56°; O2-C3-C8-C9 15°	0.1
3	C1-O2-C3-C4 -57°; O2-C3-C4-Si5 100°; O2-C3-O6-C7 55°; O2-C3-C8-C9 -164°	6.7
4	C1-O2-C3-C4 54°; O2-C3-C4-Si5 56°; O2-C3-O6-C7 60°; O2-C3-C8-C9 -15°	17.0

COC(C[SiH3])OC:

conformer	shape	ΔE (kJ/mol)
1	C1-O2-C3-C4 172°; O2-C3-C4-Si5 -56°; O2-C3-O6-C7 -64°	0.0
2	C1-O2-C3-C4 172°; O2-C3-C4-Si5 175°; O2-C3-O6-C7 -60°	0.2
3	C1-O2-C3-C4 174°; O2-C3-C4-Si5 -51°; O2-C3-O6-C7 164°	4.9
4	C1-O2-C3-C4 -59°; O2-C3-C4-Si5 101°; O2-C3-O6-C7 62°	5.9
5	C1-O2-C3-C4 74°; O2-C3-C4-Si5 45°; O2-C3-O6-C7 64°	6.0

19
COC(C[SiH3])OC conformer 1, 0.0 kJ/mol
C -0.1569 2.2752 0.2104
O -0.5383 0.9119 0.1578
C 0.5599 0.0365 0.1547
C -0.0041 -1.3633 0.2919
Si -1.0822 -1.5200 1.8203
O 1.3890 0.2348 -0.9623
C 0.7781 -0.0351 -2.2126
H 0.3679 2.5746 -0.6964
H 0.4913 2.4606 1.0706
H -1.0704 2.8524 0.3143
H 1.2155 0.2722 0.9996
H 0.8226 -2.0730 0.3464
H -0.5995 -1.6145 -0.5873
H -0.4243 -0.8289 2.9493
H -2.4229 -0.9474 1.6144
H -1.2321 -2.9486 2.1682
H 0.7135 -1.1076 -2.4023
H 1.4127 0.4186 -2.9680
H -0.2197 0.4017 -2.2691

19
COC(C[SiH3])OC conformer 2, 0.2 kJ/mol
C -1.4965 -0.2950 -2.1961
O -0.2388 -0.4832 -1.5713
C -0.3246 -0.4630 -0.1744
C 1.0222 -0.8769 0.3829
Si 1.0947 -0.7597 2.2533
O -0.7702 0.7855 0.3094
C 0.0688 1.8787 -0.0278
H -2.2076 -1.0580 -1.8687
H -1.3339 -0.3890 -3.2653
H -1.9087 0.6886 -1.9711
H -1.1081 -1.1536 0.1557
H 1.8084 -0.2689 -0.0685
H 1.2154 -1.9064 0.0774
H 2.3168 -1.4356 2.7339
H -0.0805 -1.4299 2.8448
H 1.1273 0.6430 2.7074
H 0.9993 1.8626 0.5423
H 0.2998 1.8837 -1.0931
H -0.4837 2.7771 0.2295

19
COC(C[SiH3])OC conformer 3, 4.9 kJ/mol
C -0.0459 2.3940 -0.3026
O 0.6533 1.2047 0.0222
C -0.1644 0.0842 0.0845
C 0.7371 -1.1168 0.2821
Si 2.1254 -1.1590 -0.9810
O -1.0820 0.2705 1.1407
C -2.1836 -0.6072 1.0743
H -0.7469 2.6627 0.4850
H -0.5878 2.2748 -1.2452
H 0.7019 3.1727 -0.4135
H -0.7409 -0.0111 -0.8523
H 0.1527 -2.0351 0.2079
H 1.1518 -1.0687 1.2906
H 1.5851 -0.8199 -2.3145
H 3.2117 -0.2263 -0.6408
H 2.6810 -2.5276 -1.0423
H -2.6995 -0.5222 0.1127
H -2.8648 -0.3222 1.8700
H -1.8842 -1.6476 1.2222

19
COC(C[SiH3])OC conformer 4, 5.9 kJ/mol
C 1.7774 0.7396 0.5128
O 1.5007 0.0208 -0.6759
C 0.2107 -0.5271 -0.7564
C -0.1333 -1.4971 0.3689
Si -1.2135 -0.8057 1.7455
O -0.7849 0.4640 -0.7557
C -0.6961 1.3436 -1.8626
H 1.8183 0.0806 1.3827
H 1.0333 1.5161 0.6927
H 2.7526 1.1954 0.3709
H 0.2176 -1.0286 -1.7281
H 0.7859 -1.9200 0.7756
H -0.6900 -2.3352 -0.0564
H -0.7037 0.4647 2.2932
H -2.6036 -0.6233 1.2947
H -1.2138 -1.8035 2.8384
H 0.2129 1.9434 -1.8196
H -1.5666 1.9907 -1.8211
H -0.7039 0.7815 -2.7997

COC(C[Si](C)(C)C)(OC)N(C)C:

conformer	shape	ΔE (kJ/mol)
1	C1-O2-C3-C4 176°; O2-C3-C4-Si5 174°; C3-C4-Si5-C6 38°; O2-C3-O9-C10 60°; O2-C3-N11-C12 89°	0.0
2	C1-O2-C3-C4 171°; O2-C3-C4-Si5 47°; C3-C4-Si5-C6 -83°; O2-C3-O9-C10 64°; O2-C3-N11-C12 56°	1.6
3	C1-O2-C3-C4 -70°; O2-C3-C4-Si5 -46°; C3-C4-Si5-C6 71°; O2-C3-O9-C10 -22°; O2-C3-N11-C12 60°	5.5
4	C1-O2-C3-C4 -172°; O2-C3-C4-Si5 -55°; C3-C4-Si5-C6 152°; O2-C3-O9-C10 -62°; O2-C3-N11-C12 49°	8.5
5	C1-O2-C3-C4 22°; O2-C3-C4-Si5 78°; C3-C4-Si5-C6 -40°; O2-C3-O9-C10 53°; O2-C3-N11-C12 55°	11.0